## Conformers, computed (gas phase, atoms numbered as in the SMILES, hydrogens last, ±0.4 kJ/mol)

### c1ccc(OCc2nc3ccccc3[nH]2)cc1

{"conformer": "1", "shape": "C3-C4-O5-C6 178°; C4-O5-C6-C7 73°; O5-C6-C7-N8 -153°", "delta_e_kj_per_mol": 0.00}
{"conformer": "2", "shape": "C3-C4-O5-C6 178°; C4-O5-C6-C7 -177°; O5-C6-C7-N8 -166°", "delta_e_kj_per_mol": 3.25}

### C(#C[C@@H]1CCCCS1)[C@H]1CCSC1

{"conformer": "1", "shape": "C2 on C3 equatorial", "delta_e_kj_per_mol": 0.00}
{"conformer": "2", "shape": "differs in other angles", "delta_e_kj_per_mol": 21.47}
{"conformer": "3", "shape": "differs in other angles", "delta_e_kj_per_mol": 22.55}
{"conformer": "4", "shape": "differs in other angles", "delta_e_kj_per_mol": 23.27}